Acidities (computed, isolated molecules, 298.15 K, from a machine-learned potential, ±0.5 kcal/mol)

CC(=O)OCCC(C)CO:

{"ion_formed": "[CH2-]C(=O)OCCC(C)CO", "atom": "C", "deprotonation_enthalpy_kcal_per_mol": 362.8}
{"ion_formed": "CC(=O)OCCC(C)C[O-]", "atom": "O", "deprotonation_enthalpy_kcal_per_mol": 370.0}

CC(=O)OCCC(C)Cl:

{"ion_formed": "[CH2-]C(=O)OCCC(C)Cl", "atom": "C", "deprotonation_enthalpy_kcal_per_mol": 366.7}

CC(=O)OCCC(C)F:

{"ion_formed": "[CH2-]C(=O)OCCC(C)F", "atom": "C", "deprotonation_enthalpy_kcal_per_mol": 366.4}